Reaction enthalpies from bond strengths (calculated, gas phase, 298.15 K, bond dissociation enthalpies in kcal/mol, ±0.5 kcal/mol):

CCCNC(=O)NCCc1ccccc1 + chlorine, ClCl → chloromethylbenzene, ClCc1ccccc1 + CCCNC(=O)NCCl: ΔH -20.3 kcal/mol
  broken: C-C in CCCNC(=O)NCCc1ccccc1 73.1, Cl-Cl in chlorine, ClCl 57.8
  formed: C-Cl in chloromethylbenzene, ClCc1ccccc1 71.6, C-Cl in CCCNC(=O)NCCl 79.6

CCCNC(=O)NCF + chloromethane, CCl → propane, CCC + O=C(NCF)NCCl: ΔH -1.1 kcal/mol
  broken: C-C in CCCNC(=O)NCF 83.8, C-Cl in chloromethane, CCl 83.6
  formed: C-C in propane, CCC 89.0, C-Cl in O=C(NCF)NCCl 79.5

CCCNC(=O)NC[N+](=O)[O-] + ammonia, N → NNC[N+](=O)[O-] + CCCNC=O: ΔH 39.2 kcal/mol
  broken: N-C in CCCNC(=O)NC[N+](=O)[O-] 94.7, N-H in ammonia, N 107.2
  formed: N-N in NNC[N+](=O)[O-] 68.6, C-H in CCCNC=O 94.1